Relaxed molecules: computed positions (Å); atoms in the order of the SMILES, hydrogens last

16
C5H7NO3
O 2.631 -0.693 1.747
C 1.674 -0.864 1.039
O 1.742 -1.556 -0.094
C 0.331 -0.318 1.428
N -0.852 -0.830 0.726
C -0.504 0.574 0.573
C -0.154 1.028 -0.805
C -1.023 0.659 -1.923
O 0.250 0.031 -1.739
H 0.892 -1.494 -0.560
H 0.267 -0.144 2.493
H -1.624 -0.963 1.366
H -1.087 1.305 1.123
H 0.413 1.949 -0.864
H -1.867 0.013 -1.723
H -1.087 1.302 -2.789

Bonds of each atom but hydrogen, with their lengths:
O1: C2 1.203
C2: O1 1.203, O3 1.329, C4 1.501
O3: C2 1.329, H10 0.971
C4: C2 1.501, N5 1.468, C6 1.491, H11 1.081
N5: C4 1.468, C6 1.455, H12 1.012
C6: C4 1.491, N5 1.455, C7 1.492, H13 1.085
C7: C6 1.492, C8 1.463, O9 1.425, H14 1.083
C8: C7 1.463, O9 1.431, H15 1.082, H16 1.081
O9: C7 1.425, C8 1.431

Double bond: O1=C2

SMILES: O=C(O)[C@@H]1N[C@@H]1[C@@H]1CO1

23
C7H9NO6
C 0.326 -2.647 -0.184
C 0.114 -1.750 1.006
O 0.845 -1.762 1.980
N -0.970 -0.921 0.956
C -1.165 -0.004 2.042
C -0.070 1.036 2.198
O 0.232 1.578 3.205
O 0.654 1.331 1.014
C -0.067 1.798 -0.023
O -1.227 2.102 0.043
C 0.760 1.903 -1.276
C 0.361 0.826 -2.254
O -0.399 -0.079 -2.031
O 0.982 0.996 -3.429
H -0.421 -2.506 -0.959
H 0.313 -3.678 0.161
H 1.313 -2.447 -0.594
H -1.389 -0.727 0.062
H -2.100 0.531 1.900
H -1.196 -0.538 2.989
H 1.823 1.807 -1.064
H 0.584 2.872 -1.738
H 0.696 0.276 -4.006

Bonds of each atom but hydrogen, with their lengths:
C1: C2 1.505, H15 1.086, H16 1.087, H17 1.087
C2: C1 1.505, O3 1.218, N4 1.366
O3: C2 1.218
N4: C2 1.366, C5 1.435, H18 1.006
C5: N4 1.435, C6 1.518, H19 1.087, H20 1.088
C6: C5 1.518, O7 1.183, O8 1.419
O7: C6 1.183
O8: C6 1.419, C9 1.347
C9: O8 1.347, O10 1.201, C11 1.505
O10: C9 1.201
C11: C9 1.505, C12 1.509, H21 1.088, H22 1.088
C12: C11 1.509, O13 1.203, O14 1.340
O13: C12 1.203
O14: C12 1.340, H23 0.966

Double bonds: C2=O3, C6=O7, C9=O10, C12=O13

SMILES: CC(=O)NCC(=O)OC(=O)CC(=O)O